Electron affinities of radicals, calculated (gas phase, 298.15 K, ±2 kJ/mol)

{"radical": "CN(C)c1cc([NH])cc(O)c1", "anion": "CN(C)c1cc([NH-])cc(O)c1", "electron_affinity_kj_per_mol": 163}
{"radical": "[CH2]C(=O)c1cscc1C", "anion": "[CH2-]C(=O)c1cscc1C", "electron_affinity_kj_per_mol": 201}
{"radical": "CN(C)c1cc(N)cc([O])c1", "anion": "CN(C)c1cc(N)cc([O-])c1", "electron_affinity_kj_per_mol": 208}
{"radical": "[CH2]S(=O)(=O)N1CCC([N+](=O)[O-])CC1", "anion": "[CH2-]S(=O)(=O)N1CCC([N+](=O)[O-])CC1", "electron_affinity_kj_per_mol": 251}